Heats of reaction (calculated, gas phase, 298.15 K, from a machine-learned potential, ±0.6 kcal/mol)

| reaction | type | heat of reaction (kcal/mol) | ΔG (kcal/mol) |
| --- | --- | --- | --- |
| COC(=O)N1N=NCC1Cl + hydrogen chloride (Cl) → COC(=O)N1CCN=N1 + chlorine (ClCl) | reverse of the chlorination of a saturated carbon | 29.7 | 28.8 |
| methanol (CO) + O=C(O)N1CCN=N1 → COC(=O)N1CCN=N1 + water (O) | reverse of the hydrolysis of the C(=O)-O bond | -4.1 | -3.3 |
| COC(=O)N1CC(Cl)N=N1 + hydrogen chloride (Cl) → COC(=O)N1CCN=N1 + chlorine (ClCl) | reverse of the chlorination of a saturated carbon | 27.5 | 26.8 |
| COCC1NN=NC1Cl + hydrogen chloride (Cl) → COCC1CN=NN1 + chlorine (ClCl) | reverse of the chlorination of a saturated carbon | 27.9 | 27.4 |
| CC1CN=NN1 + dimethyl ether (COC) → COCC1CN=NN1 + methane (C) | reverse of the exchange of groups with methane | -6.1 | -4.6 |
| ClCOCC1CN=NN1 + hydrogen chloride (Cl) → COCC1CN=NN1 + chlorine (ClCl) | reverse of the chlorination of a saturated carbon | 31.7 | 31.0 |